## Computed enthalpies of homolysis of COC(=O)C1CCOC1=O (gas phase, 298.15 K, ±0.02 eV)

| bond | radicals formed | enthalpy of homolysis (eV) |
| --- | --- | --- |
| C-O | [CH3] + [O]C(=O)C1CCOC1=O | 3.904 |
| C-O | C[O] + O=[C]C1CCOC1=O | 4.412 |
| C-C | CO[C]=O + O=C1[CH]CCO1 | 3.750 |
| C-H | [CH2]OC(=O)C1CCOC1=O + [H] | 4.338 |
| C-H | COC(=O)[C]1CCOC1=O + [H] | 4.023 |
| C-H | COC(=O)C1[CH]COC1=O + [H] | 4.344 |
| C-H | COC(=O)C1C[CH]OC1=O + [H] | 4.229 |